Reaction energies, computed (gas phase, 298.15 K, machine-learned potential, ±4 kJ/mol)

reaction: type; ΔH (kJ/mol); ΔG (kJ/mol); log10 K
- CCc1ccc(-c2ccc([N+](=O)[O-])cc2)o1 + chlorine (ClCl) -> CC(Cl)c1ccc(-c2ccc([N+](=O)[O-])cc2)o1 + hydrogen chloride (Cl): chlorination of a saturated carbon; -119.2; -115.7; 20.3
- CCc1ccc(-c2ccc([N+](=O)[O-])cc2)o1 + nitric acid (O[N+](=O)[O-]) -> CCc1cc([N+](=O)[O-])c(-c2ccc([N+](=O)[O-])cc2)o1 + water (O): nitration of the aromatic ring with nitric acid; -101.7; -94.4; 16.5
- CCc1ccc(-c2ccccc2)o1 + nitric acid (O[N+](=O)[O-]) -> CCc1ccc(-c2ccc([N+](=O)[O-])cc2)o1 + water (O): nitration of the aromatic ring with nitric acid; -130.7; -124.8; 21.9
- CCc1ccc(-c2ccccc2)o1 + methane (C) -> ethane (CC) + Cc1ccc(-c2ccccc2)o1: exchange of groups with methane; 10.3; 6.2; -1.1